**Isomers (computed, gas phase, 298.15 K)**

**C9H14OSSi (±0.5 kcal/mol)**

isomer	enthalpy above the lowest of these (kcal/mol)
COc1ccc(CSC[SiH3])cc1	44.8
Cc1ccc([SiH2]C[S@@](C)=O)cc1	38.9
COc1ccc([SiH2]CSC)cc1	38.7
CC(=O)c1ccc([Si](C)(C)C)s1	0.0

**C7H12ClNO (±0.2 kcal/mol)**

isomer	enthalpy above the lowest of these (kcal/mol)
O/N=C\[C@@H]1CCCC[C@@H]1Cl	0.2
O/N=C/[C@@H]1CCCC[C@H]1Cl	0.1
O/N=C/[C@@H]1CCCC[C@@H]1Cl	0.0
O/N=C\[C@@H]1CCCC[C@H]1Cl	0.0

**C6H9NO2 (±0.19 kcal/mol)**

isomer	enthalpy above the lowest of these (kcal/mol)
C=C/C=C\C(=O)OCN	1.6
C=C/C=C/C(=O)OCN	0.0

**C12H19NO4 (±0.3 kcal/mol)**

isomer	enthalpy above the lowest of these (kcal/mol)
COC(=O)O[C@@H]1NC[C@@H](C=O)[C@H]2CC[C@H](C)[C@@H]21	4.6
COC(=O)O[C@@H]1NC[C@@H](C=O)[C@H]2CC[C@@H](C)[C@@H]21	2.2
COC(=O)O[C@@H]1NC[C@@H](C=O)[C@@H]2CC[C@@H](C)[C@@H]21	1.6
COC(=O)O[C@@H]1NC[C@@H](C=O)[C@@H]2CC[C@H](C)[C@@H]21	0.0

**C11H13BrClF3NO4PS (±0.3 kcal/mol)**

isomer	enthalpy above the lowest of these (kcal/mol)
C[P@@](OCc1scc(CN)c1Cl)[C@H](C(=O)O)[C@@H](Br)OC(F)(F)F	5.1
C[P@@](OCc1scc(CN)c1Cl)[C@@H](C(=O)O)[C@@H](Br)OC(F)(F)F	4.0
C[P@@](OCc1scc(CN)c1Cl)[C@@H](C(=O)O)[C@H](Br)OC(F)(F)F	3.6
C[P@@](OCc1scc(CN)c1Cl)[C@H](C(=O)O)[C@H](Br)OC(F)(F)F	0.0

**C11H10N2O (±0.6 kcal/mol)**

isomer	enthalpy above the lowest of these (kcal/mol)
c1ccc(OCc2ccnnc2)cc1	36.5
NCc1ccc(C=O)c2cccnc12	0.0

**C4H5N (±0.15 kcal/mol)**

isomer	enthalpy above the lowest of these (kcal/mol)
C#C/C=C/N	2.5
C#C/C=C\N	0.0

**C4H8BrP (±0.3 kcal/mol)**

isomer	enthalpy above the lowest of these (kcal/mol)
BrC[P@@H]C1CC1	13.7
C=C(C)[P@@H]CBr	5.4
CP(C)/C=C/Br	0.0